Torsional energies, computed (gas phase, the rest relaxed at each angle, atoms numbered as in the SMILES, hydrogens last, ±0.1 kcal/mol)

**ClCCBr**

Cl1-C2-C3-Br4 angle (degrees): relative energy (kcal/mol)
- 0: 8.6
- 30: 5.6
- 60: 1.7
- 90: 2.8
- 120: 4.7
- 150: 2.2
- 180: 0.0
- 210: 2.2
- 240: 4.7
- 270: 2.8
- 300: 1.7
- 330: 5.6

**O=[N+]([O-])C1CCC1**

O1-N2-C4-C5 angle (degrees): relative energy (kcal/mol)
- 0: 0.4
- 30: 0.1
- 60: 0.0
- 90: 0.3
- 120: 0.0
- 150: 0.1
- 180: 0.4
- 210: 0.1
- 240: 0.0
- 270: 0.3
- 300: 0.0
- 330: 0.1

**C[Si](C)(C)c1ccnc(O)c1**

C1-Si2-C5-C6 angle (degrees): relative energy (kcal/mol)
- 0: 0.1
- 30: 0.2
- 60: 0.0
- 90: 0.2
- 120: 0.1
- 150: 0.2
- 180: 0.0
- 210: 0.2
- 240: 0.1
- 270: 0.2
- 300: 0.0
- 330: 0.2

**O=C1C=CC=C[C@@H]1CF**

C6-C7-C8-F9 angle (degrees): relative energy (kcal/mol)
- 0: 4.0
- 30: 1.7
- 60: 0.0
- 90: 1.8
- 120: 3.4
- 150: 3.0
- 180: 2.7
- 210: 5.3
- 240: 7.1
- 270: 2.9
- 300: 0.3
- 330: 2.3